**Computed bonds broken and formed (isolated molecules, 298.15 K, bond dissociation enthalpies in kJ/mol, machine-learned potential, ±2 kJ/mol)**

CSCOC(=O)C(O)OC(C)=O + OO (hydrogen peroxide) → CSCOO + CC(=O)OC(O)C(=O)O; broken O-C in CSCOC(=O)C(O)OC(C)=O 409, O-O in OO (hydrogen peroxide) 210; formed O-O in CSCOO 183, C-O in CC(=O)OC(O)C(=O)O 462; ΔH 619 - 645 = -26 kJ/mol

CSCOC(=O)C(O)SC + O (water) → CSC(O)C(=O)OCO + CS (methanethiol); broken C-S in CSCOC(=O)C(O)SC 303, O-H in O (water) 496; formed C-O in CSC(O)C(=O)OCO 421, S-H in CS (methanethiol) 360; ΔH 799 - 781 = 18 kJ/mol